## Effects of one substituent (calculated, gas phase, 298.15 K, machine-learned potential, ±2 kJ/mol)

### Bond dissociation enthalpy

substituent: molecule | product | bond dissociation enthalpy (kJ/mol)
methoxy: CON1CC(S(C)(=O)=O)CC1=O | CON1CC(S(C)(=O)=O)[CH]C1=O + [H] | 394.7
cyano: CS(=O)(=O)C1CC(=O)N(C#N)C1 | CS(=O)(=O)C1[CH]C(=O)N(C#N)C1 + [H] | 395.0
methylthio: CSN1CC(S(C)(=O)=O)CC1=O | CSN1CC(S(C)(=O)=O)[CH]C1=O + [H] | 395.4
tert-butyl: CC(C)(C)N1CC(S(C)(=O)=O)CC1=O | CC(C)(C)N1CC(S(C)(=O)=O)[CH]C1=O + [H] | 395.5
benzyl: CS(=O)(=O)C1CC(=O)N(Cc2ccccc2)C1 | CS(=O)(=O)C1[CH]C(=O)N(Cc2ccccc2)C1 + [H] | 396.4
bromo: CS(=O)(=O)C1CC(=O)N(Br)C1 | CS(=O)(=O)C1[CH]C(=O)N(Br)C1 + [H] | 396.4
acetyl: CC(=O)N1CC(S(C)(=O)=O)CC1=O | CC(=O)N1CC(S(C)(=O)=O)[CH]C1=O + [H] | 397.8
hydroxymethyl: CS(=O)(=O)C1CC(=O)N(CO)C1 | CS(=O)(=O)C1[CH]C(=O)N(CO)C1 + [H] | 399.9

trimethylsilyl: CCC(=O)C(O)[Si](C)(C)C | [CH2]C + C[Si](C)(C)C(O)[C]=O | 357.9
allyl: C=CCC(O)C(=O)CC | C=CCC(O)[C]=O + [CH2]C | 360.9
H: CCC(=O)CO | [CH2]C + O=[C]CO | 362.4
isopropenyl: C=C(C)C(O)C(=O)CC | C=C(C)C(O)[C]=O + [CH2]C | 366.5
mercapto: CCC(=O)C(O)S | [CH2]C + O=[C]C(O)S | 367.8
4-aminophenyl: CCC(=O)C(O)c1ccc(N)cc1 | [CH2]C + Nc1ccc(C(O)[C]=O)cc1 | 368.0
trifluoromethoxy: CCC(=O)C(O)OC(F)(F)F | [CH2]C + O=[C]C(O)OC(F)(F)F | 377.1

### Deprotonation enthalpy

substituent: molecule | product | deprotonation enthalpy (kJ/mol)
nitro: O=[N+]([O-])CNS(=O)(=O)c1cccc(CO)c1 | O=[N+]([O-])[CH-]NS(=O)(=O)c1cccc(CO)c1 | 1377.3
formyl: O=CCNS(=O)(=O)c1cccc(CO)c1 | O=C[CH-]NS(=O)(=O)c1cccc(CO)c1 | 1379.8
acetyl: CC(=O)CNS(=O)(=O)c1cccc(CO)c1 | CC(=O)[CH-]NS(=O)(=O)c1cccc(CO)c1 | 1407.7
methoxycarbonyl: COC(=O)CNS(=O)(=O)c1cccc(CO)c1 | COC(=O)[CH-]NS(=O)(=O)c1cccc(CO)c1 | 1436.8
cyano: N#CCNS(=O)(=O)c1cccc(CO)c1 | N#C[CH-]NS(=O)(=O)c1cccc(CO)c1 | 1440.4
carbamoyl: NC(=O)CNS(=O)(=O)c1cccc(CO)c1 | NC(=O)[CH-]NS(=O)(=O)c1cccc(CO)c1 | 1446.8
methylsulfonyl: CS(=O)(=O)CNS(=O)(=O)c1cccc(CO)c1 | CS(=O)(=O)[CH-]NS(=O)(=O)c1cccc(CO)c1 | 1457.2
carboxy: O=C(O)CNS(=O)(=O)c1cccc(CO)c1 | O=C(O)[CH-]NS(=O)(=O)c1cccc(CO)c1 | 1459.9